Conformers (computed, gas phase, atoms numbered as in the SMILES, hydrogens last, from a machine-learned potential, ±0.4 kJ/mol):

CC[C@@H]1C[C@@H]2C[C@@H]3CCC[C@H]3[C@@H](C(=O)Nc3ccccc3)[C@@H]2O1

conformer	shape	ΔE (kJ/mol)
1	C1-C2-C3-C4 -69°; C11-C12-C13-O14 82°; C12-C13-N15-C16 174°; C13-N15-C16-C17 10°; C4 on C5 equatorial; C8 on C7 equatorial; C10 on C11 equatorial; C13 on C12 axial; O23 on C22 axial	0.00
2	C1-C2-C3-C4 61°; C11-C12-C13-O14 80°; C12-C13-N15-C16 173°; C13-N15-C16-C17 -174°; C4 on C5 equatorial; C8 on C7 equatorial; C10 on C11 equatorial; C13 on C12 axial; O23 on C22 axial	1.74
3	C1-C2-C3-C4 61°; C11-C12-C13-O14 84°; C12-C13-N15-C16 173°; C13-N15-C16-C17 -167°; C4 on C5 equatorial; C8 on C7 equatorial; C10 on C11 equatorial; C13 on C12 axial; O23 on C22 axial	1.95
4	C1-C2-C3-C4 61°; C11-C12-C13-O14 85°; C12-C13-N15-C16 172°; C13-N15-C16-C17 18°; C4 on C5 equatorial; C8 on C7 equatorial; C10 on C11 equatorial; C13 on C12 axial; O23 on C22 axial	2.20

CC[C@@H]1C[C@@H]2C[C@@H]3CCC[C@H]3[C@H](C(=O)Nc3ccccc3)[C@@H]2O1

conformer	shape	ΔE (kJ/mol)
1	C1-C2-C3-C4 177°; C11-C12-C13-O14 88°; C12-C13-N15-C16 176°; C13-N15-C16-C17 178°; C4 on C5 equatorial; C8 on C7 equatorial; C10 on C11 equatorial; C13 on C12 equatorial; O23 on C22 axial; hydrogen bond N15-H···O23 1.87 Å	0.00
2	C1-C2-C3-C4 -69°; C11-C12-C13-O14 92°; C12-C13-N15-C16 175°; C13-N15-C16-C17 179°; C4 on C5 equatorial; C8 on C7 equatorial; C10 on C11 equatorial; C13 on C12 equatorial; O23 on C22 axial; hydrogen bond N15-H···O23 1.90 Å	2.31
3	C1-C2-C3-C4 61°; C11-C12-C13-O14 92°; C12-C13-N15-C16 177°; C13-N15-C16-C17 -179°; C4 on C5 equatorial; C8 on C7 equatorial; C10 on C11 equatorial; C13 on C12 equatorial; O23 on C22 axial; hydrogen bond N15-H···O23 1.89 Å	4.32

CC[C@@H]1C[C@@H]2C[C@H]3CCC[C@H]3[C@H](C(=O)Nc3ccccc3)[C@H]2O1

conformer	shape	ΔE (kJ/mol)
1	C1-C2-C3-C4 179°; C11-C12-C13-O14 1°; C12-C13-N15-C16 176°; C13-N15-C16-C17 -168°; C4 on C5 equatorial; C8 on C7 axial; C10 on C11 equatorial; C13 on C12 equatorial; O23 on C22 equatorial; hydrogen bond N15-H···O23 1.95 Å	0.00
2	C1-C2-C3-C4 -65°; C11-C12-C13-O14 3°; C12-C13-N15-C16 177°; C13-N15-C16-C17 15°; C4 on C5 equatorial; C8 on C7 axial; C10 on C11 equatorial; C13 on C12 equatorial; O23 on C22 equatorial; hydrogen bond N15-H···O23 1.93 Å	1.94
3	C1-C2-C3-C4 64°; C11-C12-C13-O14 5°; C12-C13-N15-C16 176°; C13-N15-C16-C17 -165°; C4 on C5 equatorial; C8 on C7 axial; C10 on C11 equatorial; C13 on C12 equatorial; O23 on C22 equatorial; hydrogen bond N15-H···O23 1.92 Å	3.15

CC[C@@H]1C[C@@H]2CC[C@@H](Br)[C@@H]2[C@@H]1/N=N/[C@@H]1C[C@H]2NCN[C@H](OC)C[C@@H]12

conformer	shape	ΔE (kJ/mol)
1	C1-C2-C3-C4 180°; C10-C11-N12-N13 121°; N12-N13-C14-C15 67°; N19-C20-O21-C22 64°	0.00
2	C1-C2-C3-C4 180°; C10-C11-N12-N13 120°; N12-N13-C14-C15 -145°; N19-C20-O21-C22 67°	5.42
3	C1-C2-C3-C4 -179°; C10-C11-N12-N13 120°; N12-N13-C14-C15 -142°; N19-C20-O21-C22 -67°	17.68
4	C1-C2-C3-C4 47°; C10-C11-N12-N13 131°; N12-N13-C14-C15 46°; N19-C20-O21-C22 64°	24.96
5	C1-C2-C3-C4 -68°; C10-C11-N12-N13 109°; N12-N13-C14-C15 -146°; N19-C20-O21-C22 69°	24.96